Vibrations (calculated, gas phase, harmonic)

C=C(C)C[C@@](O)(OC)P(C)C, C8H17O2P

Harmonic vibrations (cm^-1): 31, 51, 64, 104, 132, 158, 174, 184, 189, 211, 225, 242, 258, 318, 352, 368, 383, 420, 444, 477, 491, 606, 685, 700, 736, 784, 824, 826, 879, 899, 913, 921, 958, 974, 997, 1022, 1069, 1079, 1095, 1166, 1184, 1217, 1247, 1303, 1315, 1329, 1338, 1392, 1411, 1449, 1466, 1471, 1472, 1478, 1482, 1484, 1490, 1498, 1508, 1523, 1690, 3031, 3034, 3037, 3039, 3069, 3108, 3115, 3116, 3118, 3127, 3128, 3136, 3138, 3138, 3144, 3226, 3705
Zero-point energy: 631 kJ/mol
Entropy at 298.15 K (vibrations below 60 cm^-1 counted as 60): 501.5 J/(mol K)
Rotational constants (GHz): 1.298, 0.694, 0.605

C=C(C)C[C@@](O)(OC)[S@@](C)=O, C7H14O3S

Harmonic vibrations (cm^-1): 45, 87, 91, 109, 141, 192, 200, 228, 250, 278, 292, 305, 323, 341, 363, 380, 427, 489, 521, 605, 671, 705, 711, 728, 844, 879, 928, 952, 966, 981, 996, 1022, 1048, 1079, 1091, 1138, 1181, 1204, 1232, 1266, 1277, 1326, 1406, 1418, 1451, 1458, 1469, 1473, 1479, 1482, 1489, 1502, 1506, 1518, 1706, 3023, 3037, 3039, 3050, 3081, 3089, 3117, 3130, 3153, 3156, 3159, 3166, 3254, 3386
Zero-point energy: 545 kJ/mol
Entropy at 298.15 K (vibrations below 60 cm^-1 counted as 60): 469.9 J/(mol K)
Rotational constants (GHz): 1.342, 0.786, 0.649

C=C(C)C[C@@](O)(OC)[N+](=O)[O-], C6H11NO4

Harmonic vibrations (cm^-1): 44, 58, 92, 106, 146, 172, 191, 229, 257, 321, 338, 393, 417, 431, 467, 494, 534, 576, 639, 707, 783, 850, 852, 900, 935, 970, 996, 1042, 1064, 1079, 1168, 1187, 1218, 1228, 1308, 1316, 1366, 1384, 1402, 1416, 1454, 1476, 1483, 1490, 1507, 1508, 1519, 1633, 1704, 3035, 3037, 3071, 3103, 3125, 3135, 3138, 3144, 3175, 3235, 3650
Zero-point energy: 465 kJ/mol
Entropy at 298.15 K (vibrations below 60 cm^-1 counted as 60): 452.1 J/(mol K)
Rotational constants (GHz): 1.685, 0.902, 0.774

C=C[C@@](O)(CC(=O)OC)OC, C7H12O4

Harmonic vibrations (cm^-1): 36, 79, 83, 94, 138, 158, 182, 201, 273, 279, 293, 322, 371, 414, 463, 553, 588, 614, 654, 724, 745, 805, 890, 932, 967, 1017, 1023, 1038, 1069, 1092, 1136, 1185, 1187, 1210, 1221, 1222, 1260, 1282, 1320, 1386, 1420, 1462, 1472, 1483, 1486, 1497, 1497, 1508, 1524, 1698, 1767, 3032, 3070, 3080, 3106, 3150, 3150, 3154, 3156, 3171, 3186, 3256, 3672
Zero-point energy: 499 kJ/mol
Entropy at 298.15 K (vibrations below 60 cm^-1 counted as 60): 458.1 J/(mol K)
Rotational constants (GHz): 2.129, 0.648, 0.605

C=C[C@@](O)(CCN)OC, C6H13NO2

Harmonic vibrations (cm^-1): 71, 82, 94, 172, 199, 221, 264, 300, 311, 319, 400, 443, 488, 558, 612, 685, 752, 796, 861, 893, 947, 961, 984, 1011, 1024, 1056, 1083, 1103, 1144, 1186, 1191, 1222, 1250, 1305, 1320, 1334, 1388, 1423, 1431, 1471, 1472, 1495, 1512, 1519, 1526, 1655, 1696, 3016, 3028, 3048, 3099, 3102, 3118, 3144, 3152, 3168, 3253, 3501, 3526, 3591
Zero-point energy: 508 kJ/mol
Entropy at 298.15 K (vibrations below 60 cm^-1 counted as 60): 414.5 J/(mol K)
Rotational constants (GHz): 2.273, 1.220, 1.031

C=C[C@@](O)(CCOC)OC, C7H14O3

Harmonic vibrations (cm^-1): 59, 70, 79, 95, 145, 177, 203, 229, 285, 294, 317, 396, 431, 453, 497, 555, 612, 661, 686, 757, 846, 931, 953, 963, 1010, 1015, 1026, 1094, 1115, 1130, 1162, 1187, 1187, 1214, 1232, 1236, 1286, 1320, 1322, 1378, 1410, 1423, 1466, 1472, 1477, 1490, 1498, 1505, 1507, 1518, 1524, 1696, 3013, 3020, 3032, 3061, 3078, 3106, 3108, 3136, 3144, 3149, 3154, 3168, 3254, 3674
Zero-point energy: 548 kJ/mol
Entropy at 298.15 K (vibrations below 60 cm^-1 counted as 60): 446.7 J/(mol K)
Rotational constants (GHz): 2.025, 0.895, 0.773